Geometry, computed (isolated molecules, Å, at the energy minimum):

55
C22H31NO
H 2.947 0.309 -1.884
C 0.059 -1.489 3.789
H 1.596 -0.185 -2.878
H 1.605 1.263 -0.233
C -1.415 1.220 -0.493
C -0.201 1.659 -1.317
H 0.739 1.996 -5.877
H -1.295 2.574 -2.889
H -2.183 0.394 -3.250
C 0.522 1.394 -4.995
C -0.077 -0.406 0.922
C -1.133 0.549 -3.497
H 2.811 1.901 -3.747
C 0.206 -0.376 4.619
H 1.425 0.609 6.078
H -0.066 -1.089 -1.145
H -0.078 -2.508 1.263
C 0.602 -0.590 -0.439
H 2.892 -3.151 4.646
H 1.228 0.559 -4.995
H -0.554 0.392 4.614
C -2.040 -2.030 0.560
H -1.900 0.367 -0.972
H 1.474 -1.240 -0.323
H -1.608 1.615 -5.303
H 0.722 -0.227 1.646
H -1.878 0.646 1.545
H 2.261 2.731 -2.303
H -2.798 -1.254 0.650
H 0.611 3.266 -3.908
O -2.468 -1.473 4.615
N -2.322 -1.576 3.220
H -0.589 -0.356 -3.215
C -1.094 -1.596 2.859
C 1.038 -2.481 3.801
C 2.016 1.923 -2.998
H -0.476 1.676 1.375
H -2.153 2.025 -0.473
H -1.782 -2.147 -0.491
C 1.954 0.613 -2.223
H -2.486 -2.959 0.909
C -0.904 0.846 -4.975
H -1.038 -0.022 -5.619
C 0.677 2.200 -3.687
H -3.421 -1.518 4.714
C 2.287 -1.257 5.457
H 3.149 -1.167 6.103
C 1.317 -0.259 5.443
C 1.028 0.756 -1.015
H 0.063 2.667 -0.981
C -1.001 0.832 0.921
C -0.539 1.786 -2.804
C -0.802 -1.692 1.380
C 2.144 -2.370 4.638
H 0.932 -3.348 3.162
SMILES: C[C@H](/C(=N/O)c1ccccc1)[C@@H]1CC[C@H]2[C@H](CC[C@H]3CCC[C@H]32)C1

55
C22H31NO
C 1.967 -0.112 -1.281
C -0.184 1.425 1.541
C -2.284 -2.392 -0.165
H -1.594 1.464 -0.780
H 1.530 0.061 -3.391
C 4.052 1.410 1.855
H 4.304 -0.121 0.292
C 0.134 0.684 0.249
H 2.012 -1.208 1.179
H 1.659 1.589 -2.549
C 1.275 0.568 -2.460
C -0.927 -0.730 -2.382
O -4.509 -0.073 -2.297
H -0.667 1.259 -3.082
H -0.267 -0.333 0.345
H 1.660 -1.161 -1.216
H 0.230 1.278 3.660
C -2.547 -2.854 1.119
H -0.429 -1.413 -1.692
H -1.258 -0.621 -4.517
C 3.827 0.007 1.263
H 2.219 -0.259 3.357
C 0.412 0.708 2.746
H 0.222 -1.480 -4.064
H -2.204 -3.834 1.419
H 4.970 1.454 2.439
C -0.519 1.365 -0.949
H -1.267 1.511 1.658
H 2.276 2.582 2.340
C -3.243 -2.052 2.017
H -3.804 0.627 0.016
H 4.149 2.147 1.059
H 0.207 2.445 1.468
H -0.125 2.385 -1.020
C -0.817 -1.305 -3.793
C 1.649 0.572 0.050
H -4.976 0.271 -3.062
H -0.105 -0.249 2.865
H 4.247 -0.749 1.930
C 2.305 -0.154 1.230
C 1.906 0.452 2.586
H 2.043 1.598 0.002
C -3.446 -0.344 0.326
C -0.244 0.653 -2.275
H 3.044 -0.120 -1.453
N -3.188 -0.132 -2.776
H -1.731 -3.016 -0.855
C -3.689 -0.797 1.617
H 3.046 1.897 3.754
C -2.375 -0.646 -1.932
C 2.798 1.700 2.712
H -1.349 -2.253 -3.864
H -3.437 -2.403 3.021
C -2.731 -1.134 -0.575
H -4.231 -0.169 2.311
SMILES: C[C@H](/C(=N/O)c1ccccc1)[C@@H]1CC[C@H]2[C@@H](CC[C@@H]3CCC[C@@H]32)C1

55
C22H31NO
C -2.273 0.135 2.517
H 1.074 2.075 1.460
H -0.102 -0.271 -1.579
H 0.931 -0.111 3.740
H 2.384 2.599 -2.568
C 2.942 0.541 -2.783
H -0.608 -0.334 4.563
H -1.921 0.337 -0.017
H -1.209 1.914 0.247
C -0.102 -0.425 3.602
H -0.909 1.195 -2.096
C 1.063 1.610 -3.901
N -3.199 1.022 2.535
H 3.347 -1.487 -2.176
C 1.247 1.030 1.180
H 0.797 2.566 -0.989
O -2.694 2.336 2.535
C -2.788 -3.539 1.737
C -0.108 0.316 1.162
H 3.903 0.919 -2.423
H 0.071 -0.746 0.967
C 2.151 1.384 -4.946
C -3.792 -3.870 2.639
C 1.964 0.988 -0.170
H -1.513 -1.998 0.980
H 1.859 -1.181 -0.026
H -3.504 2.850 2.557
H 2.829 1.655 -0.106
C 3.008 0.287 -4.305
C -0.969 0.869 0.028
C -0.790 0.438 2.543
C -2.786 -1.259 2.549
H 4.030 0.272 -4.683
H 0.476 2.514 -4.063
H 1.895 0.598 1.946
H 2.735 2.298 -5.069
H 1.654 -1.106 -2.369
H -5.077 -3.146 4.199
H -4.177 -4.880 2.676
H 2.569 -0.689 -4.526
H 1.764 1.102 -5.924
H -4.188 -0.839 4.108
H 3.476 -0.531 -0.026
H -0.709 1.483 2.843
C -4.298 -2.896 3.494
C 1.858 1.639 -2.594
C -3.799 -1.600 3.448
C -0.262 0.780 -1.322
C -2.284 -2.243 1.695
H -0.106 -1.477 3.320
C 1.062 1.542 -1.279
H 0.375 0.761 -3.908
C 2.494 -0.425 -0.491
C 2.600 -0.712 -1.992
H -2.396 -4.287 1.063
SMILES: C[C@H](/C(=N\O)c1ccccc1)[C@H]1CC[C@H]2[C@H](CC[C@H]3CCC[C@H]32)C1

28
C11H16O
H -0.993 -0.352 -0.982
C -0.553 0.620 -1.228
H 1.030 1.361 -2.500
H -1.405 2.408 1.393
C -1.645 1.510 -1.810
C 0.950 -3.292 0.630
C -0.014 1.227 0.052
H -1.180 -3.537 1.253
C -0.956 1.426 1.260
C 0.942 0.400 0.976
H -2.072 1.067 -2.710
H -1.236 2.486 -2.079
C 0.805 -1.072 0.890
H -2.452 1.668 -1.095
H 0.753 1.914 2.548
H -1.737 0.666 1.272
C 0.569 0.406 -2.237
C -0.298 -2.964 1.037
H 0.190 -0.045 -3.155
O -0.409 -1.616 1.203
C 1.670 -2.057 0.536
H -0.007 0.381 3.026
C 0.213 1.040 2.190
H 1.313 -4.284 0.429
H 2.000 0.634 0.876
H 0.483 2.174 -0.184
H 1.343 -0.248 -1.836
H 2.697 -1.917 0.246
SMILES: CC(C)[C@H]1CC[C@H]1c1ccco1

28
C11H16O
C -1.139 -0.843 -1.058
C -2.008 1.034 0.539
C -0.921 0.462 -0.406
H 2.259 -1.027 0.207
C 2.228 -0.080 -0.336
C -0.879 1.595 1.427
H 1.482 1.912 -0.085
C -1.580 -2.991 -1.033
O -1.428 -1.896 -0.239
H -0.664 1.195 -1.175
C -1.109 -1.262 -2.350
H -2.536 0.223 1.038
H 1.752 2.011 2.390
H -0.906 -0.644 -3.207
H -2.727 1.728 0.111
H -0.612 2.612 1.133
C 1.513 0.981 0.492
C -1.396 -2.666 -2.334
H 3.275 1.584 1.607
C 2.255 1.248 1.796
H 3.254 0.218 -0.550
H 0.063 -0.362 1.342
H 1.720 -0.259 -1.284
C 0.081 0.575 0.777
H -1.815 -3.909 -0.527
H -1.457 -3.336 -3.172
H -1.013 1.559 2.505
H 2.309 0.337 2.394
SMILES: CC(C)[C@H]1CC[C@@H]1c1ccco1

24
C7H14N2O
H 0.497 -1.226 2.318
H -1.239 -0.967 2.120
C 0.749 2.899 -2.516
C 0.253 2.574 -1.324
H 0.051 -3.690 -0.174
O -0.457 1.450 2.094
H 0.902 -3.243 1.308
C -0.008 0.587 1.358
H 2.153 2.236 -0.414
C 1.097 2.172 -0.153
H 1.817 2.895 -2.695
H -0.855 -3.500 1.338
H -1.507 -0.469 -0.650
H -0.819 2.579 -1.158
H 1.000 0.031 -0.285
H -2.290 -1.857 0.129
N -0.189 -1.703 0.412
H -1.290 -2.088 -1.322
C -1.386 -1.521 -0.398
N 0.790 0.829 0.295
H 0.908 2.828 0.697
C -0.018 -3.108 0.743
H 0.109 3.184 -3.338
C -0.268 -0.891 1.615
SMILES: C=CCNC(=O)CN(C)C